Reaction thermochemistry, computed (gas phase, 298.15 K, ±0.6 kcal/mol):

reaction	type	heat of reaction (kcal/mol)	Gibbs energy of reaction (kcal/mol)	log10 K
C1=COCC1 + [H][H] = C1CCOC1	hydrogenation of the C=C bond	-25.0	-16.3	12.0
C=CC1C=COC1 + C=CC=C = C1=CCC(C2C=COC2)CC1	Diels-Alder reaction with 1,3-butadiene	-39.7	-24.8	18.2
CC(=O)CC1C=COC1 + O = CC(=O)CC1COC(O)C1	addition of water to the C=C bond	-15.2	-3.9	2.9
CC(=O)NC1C=COC1 + O = CC(=O)O + NC1C=COC1	hydrolysis of the C(=O)-N bond	6.0	4.9	-3.6